# Electron affinities of radicals (computed, isolated molecules, 298.15 K, machine-learned potential, ±0.5 kcal/mol)

radical: anion | electron affinity (kcal/mol)
[NH]S(=O)(=O)c1ncno1: [NH-]S(=O)(=O)c1ncno1 | 95.0
[NH]S(=O)(=O)c1ncsn1: [NH-]S(=O)(=O)c1ncsn1 | 84.0
[NH]S(=O)(=O)c1nnon1: [NH-]S(=O)(=O)c1nnon1 | 98.9